Geometry, calculated (gas phase, Å, at the energy minimum)

42
C16H18N4O4
C -3.5675 1.6070 0.1054
O 5.1125 0.9277 -0.7324
H -5.7340 4.1010 -0.0102
N -3.4933 -0.2253 1.6648
H 4.5836 -3.0096 1.3945
H 0.5240 1.5480 0.3825
H -3.1519 -1.1550 1.8580
C 3.9838 -3.6419 0.7426
C -4.9380 3.3786 -0.0529
O -1.4279 -1.8773 0.2762
H 2.2851 -4.7646 0.9528
C -4.8569 2.0979 0.4398
N -3.7539 3.6825 -0.6651
H -2.4513 5.2456 -1.1151
H -5.6197 1.5700 0.9838
H -4.1617 5.6781 -1.0382
H 2.3410 -3.4910 1.9641
H 4.6241 -4.4528 0.3962
H 4.3179 -4.1635 -1.9003
H -3.5410 4.7884 -2.4375
C -3.4582 4.9152 -1.3591
O 5.4736 -0.9967 0.1997
C 3.5407 -2.8436 -0.4624
C 3.2882 -0.3284 -0.1119
C 0.5645 -0.5826 0.1235
C 3.7642 -3.2534 -1.7120
N 2.9022 -4.2159 1.5371
H 3.4144 -2.6917 -2.5672
H -3.2572 0.4101 2.4129
H 0.8776 -2.6690 -0.1843
O -1.5729 0.3690 0.3042
H 3.0032 1.7708 0.1252
C -0.9105 -0.7843 0.2414
H -3.3210 -0.4860 -0.3500
C 2.5167 0.8088 0.0821
C 2.7454 -1.6112 -0.2108
C 1.1438 0.6810 0.2138
C -2.9150 2.6080 -0.5792
C -3.0448 0.2446 0.4076
N 4.7379 -0.1212 -0.2278
H -1.9256 2.6381 -0.9996
C 1.3577 -1.7055 -0.0921
SMILES: C=C(CN)c1cc(C(=O)O[C@@H](N)c2ccn(C)c2)ccc1[N+](=O)[O-]

17
C5H7FN4
C -1.5041 0.3161 -1.5639
H -2.4986 -0.0512 -1.7749
H -2.2475 -1.6737 -0.0992
C -1.3048 -1.3189 0.3160
N 2.4602 0.4940 0.5672
C -0.7847 -0.2147 -0.5696
N -1.5221 -0.9507 1.7131
N 1.1596 1.3018 -1.0015
F 3.2793 2.2083 -0.7293
H -1.1092 1.1149 -2.1742
C 2.3147 1.3789 -0.4244
H -0.6071 -2.1562 0.3025
C 0.5647 0.2808 -0.2952
H -2.1214 -0.1370 1.7633
H 3.2425 0.3346 1.1745
H -0.6380 -0.6911 2.1303
N 1.3165 -0.2360 0.6653
SMILES: C=C(CN)c1n[nH]c(F)n1

19
C5H9N5
H -0.1326 2.7762 -3.4476
C 0.1366 -2.3359 -0.0249
C 0.0682 1.3705 -2.0357
H 0.1632 1.5872 1.0031
C -0.0936 -1.1148 0.4684
H -1.4882 -0.4963 1.9508
H 0.3757 -2.4690 -1.0695
H 0.1122 0.2312 3.5120
C -0.4743 -0.8992 1.9079
H -0.2870 1.1985 -3.9912
N 0.4070 0.0810 2.5565
N 0.1585 1.8197 -3.3377
H 1.3520 -0.2803 2.5940
C -0.0223 0.0546 -0.4093
H 0.0735 -3.2078 0.6107
H -0.4852 -1.8718 2.4068
N 0.1098 2.1909 -0.9954
N 0.0427 1.3146 0.0397
N -0.0163 0.0507 -1.7386
SMILES: C=C(CN)c1nc(N)n[nH]1

40
C13H16ClN7O3
H -2.4588 -0.9825 -1.3290
H -3.0076 -4.4962 1.9159
C -0.0247 1.1655 2.8329
H -0.7672 1.7063 -4.1380
C 2.7773 3.9116 -1.3490
C 0.0561 1.5997 -2.4792
C -3.1680 -4.2819 0.8713
O -0.6546 0.6622 -2.1726
H 0.1694 1.5934 3.8111
H 2.6442 -1.3640 1.8036
H 2.5764 1.9836 1.4196
C 2.3741 2.3310 0.4183
C 1.0951 2.2063 -1.6309
N -0.7675 -1.6472 0.3773
H -1.6529 -3.1037 -1.7444
H 0.0319 0.2000 -0.5139
H -3.2759 -3.7693 -1.6594
H -0.2693 1.9564 2.1232
C -2.6120 -3.0168 -1.2349
H 3.8200 3.9022 0.5241
C 1.0966 -0.2177 1.2342
H -3.9630 -1.5079 -0.9491
N -0.9734 -3.0021 2.1196
N -1.4025 -2.6850 0.9052
C -2.4398 -3.3797 0.2167
O -0.0635 2.1861 -3.6838
N 0.6696 0.6224 0.1483
C 1.8000 3.3154 -2.1158
H 1.5724 3.6991 -3.0974
H 3.0784 -0.1134 0.8410
N -0.0257 -2.1477 2.4094
C 0.0819 -1.3333 1.3395
Cl 3.6442 5.2803 -1.9582
H -3.9331 -4.8205 0.3342
N -3.1498 -1.6959 -1.5192
O 1.1670 0.4903 2.4572
C 3.0633 3.4207 -0.0782
C 1.3800 1.6865 -0.3439
H -0.8655 0.4735 2.9078
N 2.3767 -0.8280 0.9864
SMILES: C=C(CN)n1nnc([C@@](N)(Nc2ccc(Cl)cc2C(=O)O)OC)n1

42
C13H22N5OP
H 0.7120 2.3873 1.0814
C -2.6744 -4.1169 -0.3414
H 2.4343 0.8770 0.1225
C -0.4062 -3.8155 -1.3533
H -0.9018 3.8640 -2.1641
H -1.6860 -2.2539 -0.6332
H -2.4407 -5.1431 -0.0579
C -0.7929 0.8999 -0.6487
H 2.7099 4.2706 -1.8729
H 1.0674 -2.5678 0.6253
C 0.0226 -0.2932 -0.2223
H -0.1282 -4.8354 -1.0870
H 3.3431 2.3454 -0.1808
C 2.3289 1.9525 -0.0629
H 1.7821 2.9136 3.0954
H 3.3403 2.8107 2.2792
O 0.8739 -0.7048 -0.9884
N -0.8416 -3.3170 1.0067
C 0.2230 -2.3568 1.2783
H 0.4944 -3.2062 -1.3983
H -3.4052 -3.7206 0.3648
P 1.5523 2.1876 -1.7244
H -1.0509 0.8251 1.9772
C 2.3282 2.4085 2.3014
N 1.6813 2.6721 1.0223
C -0.2217 1.9977 -1.2995
H 1.1961 4.3725 -2.7524
H 0.5512 -2.5087 2.3060
H -1.5904 -3.1579 1.6704
N -2.9391 1.7270 -0.8431
C -1.4079 -3.2792 -0.3445
C 1.6501 4.0192 -1.8282
C -1.1743 2.9428 -1.6699
H -3.1320 -4.1226 -1.3293
C -0.1963 -0.9132 1.1061
N -2.1064 0.7899 -0.4244
N -2.4851 2.8025 -1.4571
H -0.8496 -3.8217 -2.3488
H -0.7644 -0.6023 3.1108
H 1.2069 4.5184 -0.9690
C -0.6950 -0.1864 2.1137
H 2.3921 1.3395 2.5402
SMILES: C=C(CNC(C)C)C(=O)c1nnncc1[P@@](C)CNC

43
C15H20N4O4
C 1.0505 0.6739 -5.4998
C -0.3049 0.0499 -2.0663
C 0.4209 -0.1381 4.2985
H -4.1683 -0.9106 0.1193
H -0.2180 -2.3651 -0.4598
C 0.9079 -0.1863 1.8413
C 1.5618 -2.1296 3.3713
O -1.0252 -0.9125 -2.1812
O -2.8479 0.9709 -0.8588
N 0.6027 1.2319 1.7338
H 1.6293 -2.3949 4.4243
C 0.3032 0.1289 -4.4641
H 0.8311 -2.9906 1.7850
N 0.4512 -1.9509 0.1766
C -0.8648 0.2716 0.2158
N -0.9419 2.7598 0.8209
C -2.3423 0.1238 -0.1572
H -1.8787 2.8852 0.4580
C -0.7541 1.4112 1.2665
N 1.9428 1.6542 -5.3336
C 2.1088 2.1253 -4.0956
O -0.1054 0.7088 -0.9158
H -0.8958 -1.3405 1.6101
C 1.4095 1.6562 -2.9896
H 0.4483 -0.5985 5.2762
C 0.4869 0.6336 -3.1822
H -2.7258 -1.9548 0.1477
C -3.1389 -0.9934 0.4523
H -0.2933 2.9480 0.0668
H 2.5813 -2.0916 2.9685
C 0.9278 -0.7682 3.2378
H 0.7970 1.7600 2.5711
H 1.5839 2.0710 -2.0085
H 2.8369 2.9175 -3.9825
C -0.1596 -0.8836 0.9494
H -1.5179 1.2044 2.0329
H -3.0996 -0.9482 1.5416
H 1.2033 -1.5815 -0.3926
H 1.8926 -0.3758 1.3975
H -0.4088 -0.6638 -4.6386
H -0.0347 0.8414 4.2318
O 0.8182 -3.1573 2.7416
H 0.9298 0.3081 -6.5107
SMILES: C=C(CO)[C@@H]1N[C@@H](N)[C@](OC(=O)c2ccncc2)(C(C)=O)[C@H]1N